## Binding of pairs of molecules (computed, isolated molecules, best geometry found, against the relaxed molecules far apart, ±0.1 kcal/mol)

pair,energy gained on contact (kcal/mol),closest contact
FCC1CCC1 with CSC,3.5,H···H 2.40 Å
c1ccsc1 with CC(C)=O,4.0,H···H 2.84 Å
NCC(O)O with C#C,4.5,O···H 2.33 Å
CC(=O)C(C)=O with Cl,5.6,O···H 1.89 Å
S[C@@H]1CO1 with CNC(C)=O,7.8,H···O 2.12 Å
NC(=S)CCO with CNC(C)=O,10.0,H···O 1.85 Å